# Calculated conformers (gas phase, atoms numbered as in the SMILES, hydrogens last, machine-learned potential, ±0.4 kJ/mol)

## O=Cn1nnc(/N=C\C2CCC2)n1

{"conformer": "1", "shape": "O1-C2-N3-N4 -180°; N5-C6-N7-C8 52°; N7-C8-C9-C10 146°", "relative_energy_kj_per_mol": 0.0}
{"conformer": "2", "shape": "O1-C2-N3-N4 0°; N5-C6-N7-C8 48°; N7-C8-C9-C10 148°", "relative_energy_kj_per_mol": 0.7}
{"conformer": "3", "shape": "O1-C2-N3-N4 -1°; N5-C6-N7-C8 48°; N7-C8-C9-C10 147°", "relative_energy_kj_per_mol": 2.2}
{"conformer": "4", "shape": "O1-C2-N3-N4 179°; N5-C6-N7-C8 -53°; N7-C8-C9-C10 117°", "relative_energy_kj_per_mol": 3.0}
{"conformer": "5", "shape": "O1-C2-N3-N4 1°; N5-C6-N7-C8 -47°; N7-C8-C9-C10 -153°", "relative_energy_kj_per_mol": 4.9}

## CC(C)(C)CC(=O)CC(N)=O

{"conformer": "1", "shape": "C1-C2-C5-C6 -65°; C2-C5-C6-O7 88°; C5-C6-C8-C9 135°; C6-C8-C9-N10 46°; C8-C9-N10-H25 -18°; hydrogen bond N10-H···O7 2.03 Å", "relative_energy_kj_per_mol": 0.0}
{"conformer": "2", "shape": "C1-C2-C5-C6 -57°; C2-C5-C6-O7 94°; C5-C6-C8-C9 129°; C6-C8-C9-N10 49°; C8-C9-N10-H25 -174°; hydrogen bond N10-H···O7 2.05 Å", "relative_energy_kj_per_mol": 0.0}
{"conformer": "3", "shape": "C1-C2-C5-C6 -62°; C2-C5-C6-O7 2°; C5-C6-C8-C9 -133°; C6-C8-C9-N10 -48°; C8-C9-N10-H25 173°; hydrogen bond N10-H···O7 2.04 Å", "relative_energy_kj_per_mol": 1.0}
{"conformer": "4", "shape": "C1-C2-C5-C6 63°; C2-C5-C6-O7 -88°; C5-C6-C8-C9 122°; C6-C8-C9-N10 52°; C8-C9-N10-H25 -16°; hydrogen bond N10-H···O7 2.09 Å", "relative_energy_kj_per_mol": 3.2}

## CP(C)[C@@H]1C(=O)OC[C@@H]1C(C)(C)C

{"conformer": "1", "shape": "C1-P2-C4-C5 -64°; C8-C9-C10-C11 -52°", "relative_energy_kj_per_mol": 0.0}
{"conformer": "2", "shape": "C1-P2-C4-C5 -66°; C8-C9-C10-C11 -64°", "relative_energy_kj_per_mol": 9.2}
{"conformer": "3", "shape": "C1-P2-C4-C5 -64°; C8-C9-C10-C11 179°", "relative_energy_kj_per_mol": 14.9}

## CP(C)[C@@H]1C(=O)OC[C@H]1C(C)(C)C

{"conformer": "1", "shape": "C1-P2-C4-C5 -60°; C8-C9-C10-C11 179°", "relative_energy_kj_per_mol": 0.0}
{"conformer": "2", "shape": "C1-P2-C4-C5 -167°; C8-C9-C10-C11 -63°", "relative_energy_kj_per_mol": 1.2}
{"conformer": "3", "shape": "C1-P2-C4-C5 74°; C8-C9-C10-C11 58°", "relative_energy_kj_per_mol": 11.1}